Reaction thermochemistry, calculated (gas phase, 298.15 K, from a machine-learned potential, ±0.04 eV):

reaction: heat of reaction (eV)
COc1ccccc1C(C)N(C)CC(F)(F)F + O[N+](=O)[O-] → COc1ccc([N+](=O)[O-])cc1C(C)N(C)CC(F)(F)F + O: -1.358
COc1ccccc1C=CC(C)=O + C#N → COc1ccccc1C=CC(C)(O)C#N: -0.347